Electron affinities of radicals (computed, isolated molecules, 298.15 K, from a machine-learned potential, ±0.02 eV)

radical	anion	electron affinity (eV)
C[CH]C(=O)OCC(C)C	C[CH-]C(=O)OCC(C)C	1.542
C=CCCC([CH]C=O)C(C)(C)C	C=CCCC([CH-]C=O)C(C)(C)C	1.990